Calculated interaction energies (gas phase, molecules kept rigid in the shapes that they have in contact, zero with the same shapes far apart, from a machine-learned potential, ±0.4 kJ/mol):

ClCCC1CC1 and N#Cc1ccccc1, Cl···H:

| distance (Å) | energy (kJ/mol) |
| --- | --- |
| 2.36 | -12.1 |
| 2.56 | -20.5 |
| 2.76 | -22.5 |
| 2.96 | -21.4 |
| 3.16 | -19.0 |
| 3.46 | -15.1 |
| 3.76 | -11.6 |
| 4.26 | -7.4 |
| 4.76 | -4.8 |
| 5.76 | -2.2 |
| 6.76 | -1.1 |
| 8.76 | -0.4 |

CCC#[N+][O-] and CN, N···N:

| distance (Å) | energy (kJ/mol) |
| --- | --- |
| 2.67 | -11.6 |
| 2.87 | -20.6 |
| 3.07 | -22.5 |
| 3.27 | -21.4 |
| 3.47 | -19.2 |
| 3.77 | -15.5 |
| 4.07 | -12.2 |
| 4.57 | -8.0 |
| 5.07 | -5.3 |
| 6.07 | -2.6 |
| 7.07 | -1.5 |
| 9.07 | -0.6 |

CC(=O)C1CC1 and NC=O, O···H:

| distance (Å) | energy (kJ/mol) |
| --- | --- |
| 1.55 | -15.3 |
| 1.75 | -32.7 |
| 1.95 | -36.6 |
| 2.15 | -34.5 |
| 2.35 | -30.3 |
| 2.65 | -23.5 |
| 2.95 | -17.8 |
| 3.45 | -11.2 |
| 3.95 | -7.2 |
| 4.95 | -3.4 |
| 5.95 | -1.8 |
| 7.95 | -0.7 |

N=C=NCCCl and c1ccccc1, C···C:

| distance (Å) | energy (kJ/mol) |
| --- | --- |
| 2.95 | -11.3 |
| 3.15 | -19.5 |
| 3.35 | -21.4 |
| 3.55 | -20.3 |
| 3.75 | -18.0 |
| 4.05 | -14.2 |
| 4.35 | -10.8 |
| 4.85 | -6.8 |
| 5.35 | -4.3 |
| 6.35 | -1.9 |
| 7.35 | -1.0 |
| 9.35 | -0.3 |

CC[C@@H](N)C#N and O=c1cccc[nH]1, N···H:

| distance (Å) | energy (kJ/mol) |
| --- | --- |
| 1.57 | -20.6 |
| 1.77 | -44.1 |
| 1.97 | -49.4 |
| 2.17 | -46.5 |
| 2.37 | -40.6 |
| 2.67 | -31.1 |
| 2.97 | -23.1 |
| 3.47 | -13.9 |
| 3.97 | -8.6 |
| 4.97 | -3.7 |
| 5.97 | -1.8 |
| 7.97 | -0.7 |

Clc1cncs1 and CNC, C···N:

| distance (Å) | energy (kJ/mol) |
| --- | --- |
| 2.72 | -8.4 |
| 2.92 | -19.7 |
| 3.12 | -22.3 |
| 3.32 | -20.9 |
| 3.52 | -18.2 |
| 3.82 | -13.8 |
| 4.12 | -10.1 |
| 4.62 | -6.0 |
| 5.12 | -3.7 |
| 6.12 | -1.5 |
| 7.12 | -0.7 |
| 9.12 | -0.2 |